**Bond dissociation enthalpies (computed, isolated molecules, 298.15 K, ±0.6 kcal/mol)**

**CS(=O)(=O)c1ccc(C#N)nc1**

| bond | radicals formed | bond dissociation enthalpy (kcal/mol) |
| --- | --- | --- |
| C-C | CS(=O)(=O)c1cc[c]nc1 + [C]#N | 124.6 |
| C-H | CS(=O)(=O)c1c[c]c(C#N)nc1 + [H] (hydrogen atom) | 115.1 |
| C-H | CS(=O)(=O)c1[c]cc(C#N)nc1 + [H] (hydrogen atom) | 114.7 |
| C-H | CS(=O)(=O)c1[c]nc(C#N)cc1 + [H] (hydrogen atom) | 109.2 |
| C-H | [CH2]S(=O)(=O)c1ccc(C#N)nc1 + [H] (hydrogen atom) | 104.4 |
| C-S | C[S](=O)=O + N#Cc1cc[c]cn1 | 80.6 |
| C-S | [CH3] (methyl radical) + N#Cc1ccc([S](=O)=O)cn1 | 72.8 |

**CS(=O)(=O)c1ccc(C(=O)O)cn1**

| bond | radicals formed | bond dissociation enthalpy (kcal/mol) |
| --- | --- | --- |
| C-H | CS(=O)(=O)c1[c]cc(C(=O)O)cn1 + [H] (hydrogen atom) | 116.3 |
| C-H | CS(=O)(=O)c1c[c]c(C(=O)O)cn1 + [H] (hydrogen atom) | 113.9 |
| O-H | CS(=O)(=O)c1ccc(C([O])=O)cn1 + [H] (hydrogen atom) | 111.3 |
| C-O | CS(=O)(=O)c1ccc([C]=O)cn1 + [OH] (hydroxyl radical) | 110.5 |
| C-H | CS(=O)(=O)c1ccc(C(=O)O)[c]n1 + [H] (hydrogen atom) | 109.7 |
| C-C | CS(=O)(=O)c1cc[c]cn1 + O=[C]O | 106.1 |
| C-H | [CH2]S(=O)(=O)c1ccc(C(=O)O)cn1 + [H] (hydrogen atom) | 104.8 |
| C-S | C[S](=O)=O + O=C(O)c1cc[c]nc1 | 75.7 |
| C-S | [CH3] (methyl radical) + O=C(O)c1ccc([S](=O)=O)nc1 | 73.4 |

**CS(=O)(=O)c1ccc(C(=O)O)nc1**

| bond | radicals formed | bond dissociation enthalpy (kcal/mol) |
| --- | --- | --- |
| C-H | CS(=O)(=O)c1c[c]c(C(=O)O)nc1 + [H] (hydrogen atom) | 116.4 |
| C-H | CS(=O)(=O)c1[c]cc(C(=O)O)nc1 + [H] (hydrogen atom) | 114.3 |
| O-H | CS(=O)(=O)c1ccc(C([O])=O)nc1 + [H] (hydrogen atom) | 113.0 |
| C-O | CS(=O)(=O)c1ccc([C]=O)nc1 + [OH] (hydroxyl radical) | 112.8 |
| C-H | CS(=O)(=O)c1[c]nc(C(=O)O)cc1 + [H] (hydrogen atom) | 110.4 |
| C-H | [CH2]S(=O)(=O)c1ccc(C(=O)O)nc1 + [H] (hydrogen atom) | 104.5 |
| C-C | CS(=O)(=O)c1cc[c]nc1 + O=[C]O | 101.5 |
| C-S | C[S](=O)=O + O=C(O)c1cc[c]cn1 | 81.0 |
| C-S | [CH3] (methyl radical) + O=C(O)c1ccc([S](=O)=O)cn1 | 72.7 |

**CS(=O)(=O)c1ccc(C(F)(F)F)nc1**

| bond | radicals formed | bond dissociation enthalpy (kcal/mol) |
| --- | --- | --- |
| C-F | CS(=O)(=O)c1ccc([C](F)F)nc1 + [F] (fluorine atom) | 117.2 |
| C-H | CS(=O)(=O)c1c[c]c(C(F)(F)F)nc1 + [H] (hydrogen atom) | 115.0 |
| C-H | CS(=O)(=O)c1[c]cc(C(F)(F)F)nc1 + [H] (hydrogen atom) | 114.5 |
| C-H | CS(=O)(=O)c1[c]nc(C(F)(F)F)cc1 + [H] (hydrogen atom) | 109.2 |
| C-H | [CH2]S(=O)(=O)c1ccc(C(F)(F)F)nc1 + [H] (hydrogen atom) | 104.5 |
| C-C | CS(=O)(=O)c1cc[c]nc1 + F[C](F)F | 103.3 |
| C-S | C[S](=O)=O + FC(F)(F)c1cc[c]cn1 | 81.0 |
| C-S | [CH3] (methyl radical) + O=[S](=O)c1ccc(C(F)(F)F)nc1 | 72.7 |

**CS(=O)(=O)c1ccc(C(N)=O)nc1**

| bond | radicals formed | bond dissociation enthalpy (kcal/mol) |
| --- | --- | --- |
| N-H | CS(=O)(=O)c1ccc(C([NH])=O)nc1 + [H] (hydrogen atom) | 117.0 |
| C-H | CS(=O)(=O)c1c[c]c(C(N)=O)nc1 + [H] (hydrogen atom) | 116.2 |
| C-H | CS(=O)(=O)c1[c]cc(C(N)=O)nc1 + [H] (hydrogen atom) | 113.9 |
| C-H | CS(=O)(=O)c1[c]nc(C(N)=O)cc1 + [H] (hydrogen atom) | 109.4 |
| C-N | CS(=O)(=O)c1ccc([C]=O)nc1 + [NH2] (amino radical) | 105.9 |
| C-H | [CH2]S(=O)(=O)c1ccc(C(N)=O)nc1 + [H] (hydrogen atom) | 104.4 |
| C-C | CS(=O)(=O)c1cc[c]nc1 + N[C]=O | 99.8 |
| C-S | C[S](=O)=O + NC(=O)c1cc[c]cn1 | 81.6 |
| C-S | [CH3] (methyl radical) + NC(=O)c1ccc([S](=O)=O)cn1 | 72.4 |

**CS(=O)(=O)c1ccc(CN)nc1**

| bond | radicals formed | bond dissociation enthalpy (kcal/mol) |
| --- | --- | --- |
| C-H | CS(=O)(=O)c1c[c]c(CN)nc1 + [H] (hydrogen atom) | 113.6 |
| C-H | CS(=O)(=O)c1[c]cc(CN)nc1 + [H] (hydrogen atom) | 113.4 |
| C-H | CS(=O)(=O)c1[c]nc(CN)cc1 + [H] (hydrogen atom) | 108.1 |
| C-H | [CH2]S(=O)(=O)c1ccc(CN)nc1 + [H] (hydrogen atom) | 104.3 |
| N-H | CS(=O)(=O)c1ccc(C[NH])nc1 + [H] (hydrogen atom) | 99.7 |
| C-C | CS(=O)(=O)c1cc[c]nc1 + [CH2]N | 93.4 |
| C-S | C[S](=O)=O + NCc1cc[c]cn1 | 82.8 |
| C-N | [CH2]c1ccc(S(C)(=O)=O)cn1 + [NH2] (amino radical) | 75.0 |
| C-H | CS(=O)(=O)c1ccc([CH]N)nc1 + [H] (hydrogen atom) | 74.4 |
| C-S | [CH3] (methyl radical) + NCc1ccc([S](=O)=O)cn1 | 72.0 |